Heats of reaction (calculated, isolated molecules, 298.15 K, ±3 kJ/mol)

reaction	heat of reaction (kJ/mol)
CS(=O)C(CC#N)CC=O + CO (methanol) ⇌ COC(O)CC(CC#N)S(C)=O	-48.1
CS(=O)C(CC#N)CC=O + [H][H] (hydrogen) ⇌ CS(=O)C(CC#N)CCO	-79.2
CS(=O)C(CC#N)CC=O + ClCl (chlorine) ⇌ CS(=O)C(CC=O)C(Cl)C#N + Cl (hydrogen chloride)	-93.2
CS(=O)C(CC#N)CC=O + NO (hydroxylamine) ⇌ CS(=O)C(CC#N)CC=NO + O (water)	-52.5
CS(=O)C(CC#N)CC=O + ClCl (chlorine) ⇌ N#CCC(CC=O)S(=O)CCl + Cl (hydrogen chloride)	-97.1
CS(=O)C(CC#N)CC=O + O (water) ⇌ CS(=O)C(CC=O)CC(N)=O	-88.7
CS(=O)C(CC#N)CC=O + C (methane) ⇌ CC(CC#N)S(C)=O + CC=O (acetaldehyde)	8.7
CS(=O)C(CC#N)CC=O + O (water) ⇌ CS(=O)C(CC#N)CC(O)O	-41.8